Conformers of F[C@@H]1C[C@H]2CCCO[C@@H]2N1 (computed, isolated molecules, atoms numbered as in the SMILES, hydrogens last, ±0.1 kcal/mol)

conformer: shape | relative energy (kcal/mol)
- 1: C3 on C4 equatorial; N10 on C9 equatorial | 0.00
- 2: C3 on C4 equatorial; N10 on C9 equatorial | 1.67
- 3: differs in other angles | 5.39